Reaction thermochemistry (calculated, gas phase, 298.15 K, ±3 kJ/mol):

{"reaction": "Oc1cc(CCl)ccn1 + ClCl = Oc1nccc(CCl)c1Cl + Cl", "delta_h_kj_per_mol": -111.5}
{"reaction": "Oc1cc(CCl)ccn1 + O[N+](=O)[O-] = O=[N+]([O-])c1cnc(O)cc1CCl + O", "delta_h_kj_per_mol": -108.0}
{"reaction": "Oc1cc(CCl)ccn1 + ClCl = Oc1cc(CCl)cc(Cl)n1 + Cl", "delta_h_kj_per_mol": -125.8}
{"reaction": "Oc1cc(CCl)ccn1 + O = OCc1ccnc(O)c1 + Cl", "delta_h_kj_per_mol": 21.6}